# Bond strengths, calculated (gas phase, 298.15 K, some bonds left out, ±3 kJ/mol)

## CCOc1ccc(F)c(NOC(C)C)c1

bond: radicals formed; bond dissociation enthalpy (kJ/mol)
N-O: CCOc1ccc(F)c([NH])c1 + CC(C)[O]; 179
C-O: CCOc1ccc(F)c(N[O])c1 + C[CH]C; 230
C-O: [CH2]C + CC(C)ONc1cc([O])ccc1F; 274
N-H: CCOc1ccc(F)c([N]OC(C)C)c1 + [H]; 312
C-N: CCOc1c[c]c(F)cc1 + CC(C)O[NH]; 357
C-C: [CH3] + [CH2]Oc1ccc(F)c(NOC(C)C)c1; 371
C-C: C[CH]ONc1cc(OCC)ccc1F + [CH3]; 371
C-H: C[CH]Oc1ccc(F)c(NOC(C)C)c1 + [H]; 402
C-H: CCOc1ccc(F)c(NO[C](C)C)c1 + [H]; 404
C-O: CC[O] + CC(C)ONc1c[c]ccc1F; 426
C-H: [CH2]COc1ccc(F)c(NOC(C)C)c1 + [H]; 430
C-H: [CH2]C(C)ONc1cc(OCC)ccc1F + [H]; 431
C-H: CCOc1[c]cc(F)c(NOC(C)C)c1 + [H]; 476
C-H: CCOc1[c]c(NOC(C)C)c(F)cc1 + [H]; 479
C-H: CCOc1c[c]c(F)c(NOC(C)C)c1 + [H]; 481
C-F: CCOc1cc[c]c(NOC(C)C)c1 + [F]; 528

## CCOc1ccc(N(C)CO)cc1C

C-O: [CH2]C + Cc1cc(N(C)CO)ccc1[O]; 247
C-N: CCOc1ccc([N]CO)cc1C + [CH3]; 280
C-N: CCOc1ccc([N]C)cc1C + [CH2]O; 288
C-O: [CH2]N(C)c1ccc(OCC)c(C)c1 + [OH]; 368
C-C: [CH3] + [CH2]Oc1ccc(N(C)CO)cc1C; 368
C-H: [CH2]c1cc(N(C)CO)ccc1OCC + [H]; 373
C-H: [CH2]N(CO)c1ccc(OCC)c(C)c1 + [H]; 376
C-H: CCOc1ccc(N(C)[CH]O)cc1C + [H]; 392
C-N: CCOc1cc[c]cc1C + C[N]CO; 395
C-H: C[CH]Oc1ccc(N(C)CO)cc1C + [H]; 400
C-O: CC[O] + Cc1[c]ccc(N(C)CO)c1; 427
C-H: [CH2]COc1ccc(N(C)CO)cc1C + [H]; 430
C-C: CCOc1[c]cc(N(C)CO)cc1 + [CH3]; 432
O-H: CCOc1ccc(N(C)C[O])cc1C + [H]; 442
C-H: CCOc1ccc(N(C)CO)[c]c1C + [H]; 466
C-H: CCOc1c[c]c(N(C)CO)cc1C + [H]; 467
C-H: CCOc1[c]cc(N(C)CO)cc1C + [H]; 469

## CCOc1ccc(NC(=O)OCc2cccnn2)nc1

C-O: [CH2]C + [O]c1ccc(NC(=O)OCc2cccnn2)nc1; 267
C-O: CCOc1ccc(NC([O])=O)nc1 + [CH2]c1cccnn1; 327
C-H: CCOc1ccc(NC(=O)O[CH]c2cccnn2)nc1 + [H]; 363
C-C: [CH3] + [CH2]Oc1ccc(NC(=O)OCc2cccnn2)nc1; 369
C-N: CCOc1ccc([NH])nc1 + O=[C]OCc1cccnn1; 379
C-H: C[CH]Oc1ccc(NC(=O)OCc2cccnn2)nc1 + [H]; 401
C-O: CCOc1ccc(N[C]=O)nc1 + [O]Cc1cccnn1; 410
C-C: [CH2]OC(=O)Nc1ccc(OCC)cn1 + [c]1cccnn1; 413
N-H: CCOc1ccc([N]C(=O)OCc2cccnn2)nc1 + [H]; 417
C-O: CC[O] + O=C(Nc1cc[c]cn1)OCc1cccnn1; 424
C-H: CCOc1[c]nc(NC(=O)OCc2cccnn2)cc1 + [H]; 445
C-H: CCOc1ccc(NC(=O)OCc2cc[c]nn2)nc1 + [H]; 457
C-H: CCOc1ccc(NC(=O)OCc2[c]ccnn2)nc1 + [H]; 465
C-N: CCOc1cc[c]nc1 + [NH]C(=O)OCc1cccnn1; 466
C-H: CCOc1ccc(NC(=O)OCc2c[c]cnn2)nc1 + [H]; 466
C-H: CCOc1[c]cc(NC(=O)OCc2cccnn2)nc1 + [H]; 467
C-H: CCOc1c[c]c(NC(=O)OCc2cccnn2)nc1 + [H]; 478

## CCOc1ccc2nc(S(N)(=O)=O)cnc2c1C(C)C

C-O: [CH2]C + CC(C)c1c([O])ccc2nc(S(N)(=O)=O)cnc12; 274
C-C: C[CH]c1c(OCC)ccc2nc(S(N)(=O)=O)cnc12 + [CH3]; 312
C-S: CCOc1ccc2n[c]cnc2c1C(C)C + N[S](=O)=O; 324
N-S: CCOc1ccc2nc([S](=O)=O)cnc2c1C(C)C + [NH2]; 327
C-C: [CH3] + [CH2]Oc1ccc2nc(S(N)(=O)=O)cnc2c1C(C)C; 373
C-H: C[CH]Oc1ccc2nc(S(N)(=O)=O)cnc2c1C(C)C + [H]; 402
C-H: CCOc1ccc2nc(S(N)(=O)=O)cnc2c1[C](C)C + [H]; 402
C-O: CC[O] + CC(C)c1[c]ccc2nc(S(N)(=O)=O)cnc12; 422
C-C: CCOc1[c]c2ncc(S(N)(=O)=O)nc2cc1 + C[CH]C; 424
C-H: [CH2]C(C)c1c(OCC)ccc2nc(S(N)(=O)=O)cnc12 + [H]; 425
C-H: [CH2]COc1ccc2nc(S(N)(=O)=O)cnc2c1C(C)C + [H]; 431
N-H: CCOc1ccc2nc(S([NH])(=O)=O)cnc2c1C(C)C + [H]; 451
C-H: CCOc1ccc2nc(S(N)(=O)=O)[c]nc2c1C(C)C + [H]; 451
C-H: CCOc1[c]cc2nc(S(N)(=O)=O)cnc2c1C(C)C + [H]; 467
C-H: CCOc1c[c]c2nc(S(N)(=O)=O)cnc2c1C(C)C + [H]; 480

## CCOc1ccc2ncn(C(F)(F)F)c2n1

C-O: [CH2]C + [O]c1ccc2ncn(C(F)(F)F)c2n1; 304
C-N: CCOc1ccc2c(n1)[N]C=N2 + F[C](F)F; 371
C-C: [CH3] + [CH2]Oc1ccc2ncn(C(F)(F)F)c2n1; 376
C-H: C[CH]Oc1ccc2ncn(C(F)(F)F)c2n1 + [H]; 407
C-H: [CH2]COc1ccc2ncn(C(F)(F)F)c2n1 + [H]; 431
C-O: CC[O] + FC(F)(F)n1cnc2cc[c]nc21; 445
C-H: CCOc1c[c]c2ncn(C(F)(F)F)c2n1 + [H]; 479
C-H: CCOc1[c]cc2ncn(C(F)(F)F)c2n1 + [H]; 484
C-H: CCOc1ccc2n[c]n(C(F)(F)F)c2n1 + [H]; 488
C-F: CCOc1ccc2ncn([C](F)F)c2n1 + [F]; 522

## CCOc1ccc2noc(C(=O)OB(O)O)c2c1B(O)O

C-O: [CH2]C + [O]c1ccc2noc(C(=O)OB(O)O)c2c1B(O)O; 259
C-C: [CH3] + [CH2]Oc1ccc2noc(C(=O)OB(O)O)c2c1B(O)O; 370
C-H: C[CH]Oc1ccc2noc(C(=O)OB(O)O)c2c1B(O)O + [H]; 402
C-O: CC[O] + O=C(OB(O)O)c1onc2cc[c]c(B(O)O)c12; 424
C-H: [CH2]COc1ccc2noc(C(=O)OB(O)O)c2c1B(O)O + [H]; 428
C-O: CCOc1ccc2noc([C]=O)c2c1B(O)O + [O]B(O)O; 460
C-H: CCOc1[c]cc2noc(C(=O)OB(O)O)c2c1B(O)O + [H]; 468
O-H: CCOc1ccc2noc(C(=O)OB(O)O)c2c1B([O])O + [H]; 474
C-C: CCOc1ccc2no[c]c2c1B(O)O + O=[C]OB(O)O; 480
C-H: CCOc1c[c]c2noc(C(=O)OB(O)O)c2c1B(O)O + [H]; 481
O-H: CCOc1ccc2noc(C(=O)OB([O])O)c2c1B(O)O + [H]; 508
C-B: CCOc1[c]c2c(C(=O)OB(O)O)onc2cc1 + O[B]O; 512
B-O: CCOc1ccc2noc(C([O])=O)c2c1B(O)O + O[B]O; 586
B-O: CCOc1ccc2noc(C(=O)OB(O)O)c2c1[B]O + [OH]; 609
B-O: CCOc1ccc2noc(C(=O)O[B]O)c2c1B(O)O + [OH]; 639